# Computed enthalpies of isomers of C6H11NO4S (isolated molecules, 298.15 K, ±2 kJ/mol)

| isomer | enthalpy above the lowest of these (kJ/mol) |
| --- | --- |
| CS(=O)(=O)[C@@H]1C(=O)N[C@H]1CCO | 53.7 |
| CS(=O)(=O)[C@@H]1CO[C@@H](C(N)=O)C1 | 0.0 |